Calculated positions (Å), relaxed molecules. Atoms in no particular order

16
C5H9FSi
H -2.040 -2.073 1.599
Si 2.002 0.517 0.887
C 0.950 1.494 -0.353
C -0.744 -0.250 -0.712
H 1.142 -0.155 1.876
H -3.398 -1.385 0.709
H -0.316 1.300 -2.072
H 0.234 2.134 0.170
C -1.502 -0.971 -0.111
H 0.927 0.061 -1.950
C -2.420 -1.851 0.604
C 0.205 0.642 -1.374
H 2.899 1.465 1.572
F 1.811 2.346 -1.065
H 2.794 -0.483 0.146
H -2.546 -2.791 0.070

Bonds of each atom but hydrogen, with their lengths:
Si2: C3 1.897, H5 1.473, H13 1.474, H15 1.475
C3: Si2 1.897, H8 1.094, C12 1.524, F14 1.405
C4: C9 1.206, C12 1.461
C9: C4 1.206, C11 1.459
C11: H1 1.088, H6 1.088, C9 1.459, H16 1.088
C12: C3 1.524, C4 1.461, H7 1.092, H10 1.091
F14: C3 1.405

Triple bond: C4#C9

SMILES: CC#CC[C@H](F)[SiH3]

Atoms in the order of the SMILES: C11, C9, C4, C12, C3, F14, Si2

---

23
C8H13NO
H 3.447 -0.154 -0.146
H 1.852 1.126 0.027
H 1.691 -2.663 -0.459
H -1.839 0.047 -0.168
H -3.974 -0.147 0.681
C -0.198 1.478 0.048
N 3.975 -2.022 0.779
C -1.590 1.087 -0.025
H 3.802 -1.499 -1.218
C 0.876 0.664 -0.045
H 4.964 -1.818 0.812
H -3.949 0.082 -1.085
H -0.013 2.537 0.193
C 1.879 -1.602 -0.338
C 0.825 -0.774 -0.232
O -3.892 1.820 0.040
C 3.326 -1.233 -0.271
C -2.559 2.012 0.085
H 3.590 -1.770 1.680
H -5.404 0.510 -0.152
C -4.320 0.483 -0.140
H -0.158 -1.224 -0.292
H -2.327 3.059 0.228

Bonds of each atom but hydrogen, with their lengths:
C6: C8 1.448, C10 1.351, H13 1.085
N7: H11 1.010, C17 1.465, H19 1.012
C8: H4 1.079, C6 1.448, C18 1.344
C10: H2 1.082, C6 1.351, C15 1.451
C14: H3 1.084, C15 1.345, C17 1.495
C15: C10 1.451, C14 1.345, H22 1.083
O16: C18 1.348, C21 1.415
C17: H1 1.093, N7 1.465, H9 1.093, C14 1.495
C18: C8 1.344, O16 1.348, H23 1.082
C21: H5 1.091, H12 1.092, O16 1.415, H20 1.084

Double bonds: C6=C10, C8=C18, C14=C15

SMILES: CO/C=C/C=C\C=C/CN

Atoms in the order of the SMILES: C21, O16, C18, C8, C6, C10, C15, C14, C17, N7